# Computed geometry (isolated molecules, Å, at the energy minimum)

16
C6H7ClO2
C -0.7668 1.5288 2.3099
O -1.2603 -1.7608 -0.8984
H 0.4388 -1.3035 1.4119
Cl 2.3082 -1.1083 -0.9161
H 1.8672 1.1293 -1.4661
H -0.5525 1.1892 -0.8093
O -0.2261 0.0472 -2.4784
H -1.2922 -1.5676 1.5887
C -0.5462 -0.8806 1.1947
C -0.6652 0.4361 1.8134
C 1.4190 0.4313 -0.7668
H 1.5488 0.7885 0.2508
C -0.6859 -0.8713 -0.3171
C -0.0517 0.2608 -1.1114
H -0.6730 -0.8058 -2.5641
H -0.8621 2.4866 2.7584
SMILES: C#CCC(=O)[C@H](O)CCl

32
C13H10BrClN4OS2
H 2.1384 0.6677 0.1978
C -0.4128 1.8427 1.0592
H -3.3643 1.4109 -5.1801
N -1.2182 0.6551 -2.0720
Br -1.6707 -1.4756 1.1445
C 1.0539 -1.0868 2.9628
H 2.1319 -2.6899 2.0246
N -0.6315 -1.4502 -3.0194
C -1.9255 1.7465 -2.2749
C -2.0625 -0.0534 -4.2175
H 2.2609 1.5235 3.1332
C -1.3027 -0.2407 -3.0595
C -1.0419 2.3374 0.1511
C 0.1259 -0.9621 0.5926
H 2.1022 2.6185 1.7236
C 1.8592 1.6422 2.1308
Cl 3.7232 -0.4066 1.5296
O 0.9920 -0.5797 4.0597
C -2.7568 1.1631 -4.3201
H -0.0208 -0.3218 -0.2718
N -2.6872 2.0544 -3.3535
C 1.3597 -2.5478 2.7789
C 0.3691 1.2000 2.0983
S -1.8862 -1.4319 -5.1938
H -0.1371 1.2281 3.0597
H 1.6840 -2.9595 3.7293
H 0.6306 -1.8776 0.2988
H 0.4588 -3.0645 2.4464
S -1.9629 3.0310 -1.0714
C 2.1823 0.4326 1.2584
C 0.8468 -0.2404 1.7016
N -0.8378 -2.1652 -4.0470
SMILES: CC(=O)[C@]1(CBr)[C@H](Cl)C[C@H]1C#CSc1ncc2snnc2n1

32
C13H10BrClN4OS2
H -0.9807 -1.8928 0.5153
C -0.9324 -0.4719 2.1410
N -0.0981 -1.4247 -3.3754
H 2.5980 1.5281 -5.4568
O -1.9944 1.6580 1.9956
C -1.0546 -0.2363 3.6701
C 2.1781 1.1223 -4.5463
C 1.3041 0.5679 1.2656
Br -3.1657 -2.1829 1.6673
Cl -0.9349 -1.7340 4.6276
H -2.0302 1.5359 -0.4991
H 1.1172 -1.1238 2.4838
N -0.3241 -1.8047 -4.5644
H -1.9362 0.2978 3.9996
H -0.7587 0.2837 -0.5439
C 1.2681 0.0527 -4.5514
H 0.9674 0.3375 4.4642
C 1.8523 1.1778 0.3753
H -2.4511 -0.1846 -0.3624
S 0.5434 -0.9104 -5.7478
C 0.6121 -0.1748 2.2978
N 2.5525 1.6734 -3.4107
H 0.1097 1.5820 3.5040
H -0.7773 -2.6167 2.1299
S 2.6286 2.0225 -0.8524
C -1.7128 0.5754 -0.1044
C -1.6048 0.6836 1.3902
C 2.0264 1.1653 -2.2692
C 0.7995 -0.3736 -3.3054
C 0.2822 0.5178 3.6421
C -1.2542 -1.8239 1.5644
N 1.1705 0.1736 -2.1441
SMILES: CC(=O)[C@]1(CBr)[C@@H](Cl)C[C@@H]1C#CSc1ncc2snnc2n1

32
C13H10BrClN4OS2
C -0.0288 1.3191 -3.7596
H -0.1390 -1.2048 -3.1580
C 2.0638 -1.4983 2.1406
H -2.3385 -1.8376 -2.1970
H -0.3730 0.7550 -4.6216
H 3.2181 -1.7148 5.1798
C -2.1286 0.3545 -2.6327
S 0.5587 -0.1016 5.9346
H -2.0325 -0.7993 -0.7840
C 2.5506 -1.4535 4.3700
N -0.7272 0.4825 4.9521
N 2.9000 -1.8250 3.1561
H -2.3405 0.1446 -3.6782
Cl -3.4132 1.4437 -2.0833
S 2.6853 -2.0610 0.5913
C -0.7583 1.3800 0.0871
O 0.0247 2.8686 -1.5783
C -0.3579 -0.7348 -2.1972
H -0.2634 0.4622 0.3986
Br 1.9050 1.1247 -3.7550
H -0.2277 2.3776 -3.8825
C -0.6341 0.7841 -2.4848
C -1.8560 -0.9296 -1.8475
H -1.8348 1.2336 0.1712
C 1.3553 -0.7474 4.5810
H -0.4630 2.1934 0.7433
N 0.9222 -0.8473 2.2100
C -0.4055 1.7667 -1.3213
N -0.5818 0.2218 3.7197
C 0.6550 -1.1544 -1.2516
C 1.4824 -1.5270 -0.4503
C 0.5826 -0.4758 3.4476
SMILES: CC(=O)[C@@]1(CBr)[C@@H](C#CSc2ncc3snnc3n2)C[C@H]1Cl

15
C4H5F2N3O
C 0.5875 -0.2937 -0.6497
N -1.4474 0.9166 -1.4688
H -1.8558 0.0501 -1.7885
F 0.1208 -1.4875 -1.1205
H 0.3650 0.7058 -2.4749
H 0.4067 1.7753 -1.0771
C -0.0058 0.8436 -1.4595
H 1.0109 -2.2365 1.6862
N -0.1940 0.7783 1.4130
C 0.5895 -1.2543 1.8008
H -1.8084 1.1205 -0.5479
O -0.2598 0.4594 2.7356
F 1.9370 -0.3185 -0.8368
C 0.3253 -0.2587 0.8239
N 0.2283 -0.8005 2.9641
SMILES: NCC(F)(F)c1cnon1

24
C12H9NO2
C -0.8783 0.4450 -0.8167
C -2.9797 2.6853 1.1818
H -0.8786 0.8910 2.5616
C 2.7828 -1.8059 -0.6504
H 0.4122 -0.9021 -1.9328
H 3.1356 -3.9034 -0.6837
H -4.0271 3.8823 2.8002
C 0.1206 -0.5150 -0.9690
C -1.2531 0.9614 0.4378
H 4.5254 -2.8967 -1.1691
C -3.5340 3.3201 2.0472
O 2.9617 -0.8787 -1.3887
C -2.3020 1.9190 0.2006
H -1.6040 0.9021 -2.7544
H -3.2085 2.5318 -1.7258
H 4.0454 -3.0338 0.5406
O 1.7075 -1.9351 0.1744
C -2.5116 1.9440 -1.1552
C 0.7409 -0.9309 0.1906
H 0.9236 -0.8198 2.3180
C -0.6037 0.5068 1.5895
C 0.3957 -0.4383 1.4566
N -1.6597 1.0591 -1.7667
C 3.6890 -2.9880 -0.4863
SMILES: C#Cc1c[nH]c2cc(OC(C)=O)ccc12